Tautomers (calculated, isolated molecules, 298.15 K, machine-learned potential, ±0.5 kcal/mol)

tautomer A: tautomer B; ΔH (A to B) (kcal/mol); ΔG (A to B) (kcal/mol)
N=C(O)N=CC=Cc1ccco1: NC(=O)N=CC=Cc1ccco1; -16.0; -16.4
C=C(O)C1CC(C#N)OC1=O: CC(=O)C1CC(C#N)OC1=O; -11.4; -12.3
C=C(O)C1=C(O)OC(C#N)C1: CC(=O)C1CC(C#N)OC1=O; -27.2; -27.7
CC(=O)C1=C(O)OC(C#N)C1: CC(=O)C1CC(C#N)OC1=O; -9.0; -9.2
CC(O)=C1CC(C#N)OC1=O: CC(=O)C1CC(C#N)OC1=O; -0.3; -0.8